## Bond dissociation enthalpies, calculated (gas phase, 298.15 K, machine-learned potential, ±2 kJ/mol)

### NC(Cl)C(=O)NCBr

| bond | radicals formed | bond dissociation enthalpy (kJ/mol) |
| --- | --- | --- |
| C-Br | [CH2]NC(=O)C(N)Cl + bromine atom, [Br] | 266 |
| C-Cl | N[CH]C(=O)NCBr + chlorine atom, [Cl] | 299 |
| C-N | amino radical, [NH2] + O=C([CH]Cl)NCBr | 345 |
| C-H | N[C](Cl)C(=O)NCBr + hydrogen atom, [H] | 346 |
| C-C | N[CH]Cl + O=[C]NCBr | 348 |
| C-H | NC(Cl)C(=O)N[CH]Br + hydrogen atom, [H] | 400 |
| C-N | [NH]C(=O)C(N)Cl + [CH2]Br | 403 |
| C-N | NC(Cl)[C]=O + [NH]CBr | 412 |
| N-H | [NH]C(Cl)C(=O)NCBr + hydrogen atom, [H] | 436 |
| N-H | NC(Cl)C(=O)[N]CBr + hydrogen atom, [H] | 461 |

### NC(Cl)C(=O)NCC1CC1

| bond | radicals formed | bond dissociation enthalpy (kJ/mol) |
| --- | --- | --- |
| C-Cl | N[CH]C(=O)NCC1CC1 + chlorine atom, [Cl] | 292 |
| C-C | N[CH]Cl + O=[C]NCC1CC1 | 348 |
| C-N | amino radical, [NH2] + O=C([CH]Cl)NCC1CC1 | 351 |
| C-H | N[C](Cl)C(=O)NCC1CC1 + hydrogen atom, [H] | 356 |
| C-C | [CH2]NC(=O)C(N)Cl + [CH]1CC1 | 390 |
| C-H | NC(Cl)C(=O)N[CH]C1CC1 + hydrogen atom, [H] | 396 |
| C-N | [NH]C(=O)C(N)Cl + [CH2]C1CC1 | 399 |
| C-N | NC(Cl)[C]=O + [NH]CC1CC1 | 420 |
| N-H | [NH]C(Cl)C(=O)NCC1CC1 + hydrogen atom, [H] | 435 |
| C-H | NC(Cl)C(=O)NC[C]1CC1 + hydrogen atom, [H] | 449 |
| N-H | NC(Cl)C(=O)[N]CC1CC1 + hydrogen atom, [H] | 453 |
| C-H | NC(Cl)C(=O)NCC1[CH]C1 + hydrogen atom, [H] | 458 |

### NC(Cl)C(=O)NCC=O

| bond | radicals formed | bond dissociation enthalpy (kJ/mol) |
| --- | --- | --- |
| C-Cl | N[CH]C(=O)NCC=O + chlorine atom, [Cl] | 305 |
| C-C | [CH2]NC(=O)C(N)Cl + formyl radical, [CH]=O | 326 |
| C-H | NC(Cl)C(=O)N[CH]C=O + hydrogen atom, [H] | 339 |
| C-N | amino radical, [NH2] + O=CCNC(=O)[CH]Cl | 349 |
| C-C | N[CH]Cl + O=[C]NCC=O | 349 |
| C-H | N[C](Cl)C(=O)NCC=O + hydrogen atom, [H] | 358 |
| C-N | [NH]C(=O)C(N)Cl + [CH2]C=O | 380 |
| C-H | NC(Cl)C(=O)NC[C]=O + hydrogen atom, [H] | 385 |
| C-N | NC(Cl)[C]=O + [NH]CC=O | 421 |
| N-H | [NH]C(Cl)C(=O)NCC=O + hydrogen atom, [H] | 438 |
| N-H | NC(Cl)C(=O)[N]CC=O + hydrogen atom, [H] | 467 |